# Computed reaction thermochemistry (gas phase, 298.15 K, ±0.02 to 0.06 eV)

reaction	ΔH (eV)
C=CC(OC#N)c1ccc(Cl)cc1 + O[N+](=O)[O-] -> C=CC(OC#N)c1ccc(Cl)c([N+](=O)[O-])c1 + O	-0.949
C=CC(OC#N)c1ccc(Cl)cc1 + Cl -> CC(Cl)C(OC#N)c1ccc(Cl)cc1	-0.723
C=CC(OC#N)c1ccc(Cl)cc1 + ClCl -> C=CC(Cl)(OC#N)c1ccc(Cl)cc1 + Cl	-1.188
C=CC(OC#N)c1ccc(Cl)cc1 + C -> C=C + CC(OC#N)c1ccc(Cl)cc1	0.128
O=C(CF)OCF + O -> O=C(O)CF + OCF	-0.018
O=C(CF)OCF + C -> CCF + O=COCF	0.162
O=C(CF)OCF + ClCl -> O=C(OCF)C(F)Cl + Cl	-1.131
O=C(CF)OCF + C -> CC(=O)OCF + CF	-0.020
CC(=O)c1cc(CO)on1 + O[N+](=O)[O-] -> CC(=O)c1noc(CO)c1[N+](=O)[O-] + O	-0.904
CC(=O)c1cc(CO)on1 + O -> CC(O)(O)c1cc(CO)on1	-0.134
CC(=O)c1cc(CO)on1 -> CC(=O)c1cc(C=O)on1 + [H][H]	0.815
CC(=O)c1cc(CO)on1 + C -> CC + O=Cc1cc(CO)on1	0.469
OB(O)c1cccc(C=Cc2ccc(Cl)cc2)c1 + C -> C=Cc1ccc(Cl)cc1 + Cc1cccc(B(O)O)c1	0.335
OB(O)c1cccc(C=Cc2ccc(Cl)cc2)c1 + C=CC=C -> OB(O)c1cccc(C2CC=CCC2c2ccc(Cl)cc2)c1	-1.526
OB(O)c1cccc(C=Cc2ccc(Cl)cc2)c1 + Br -> OB(O)c1cccc(CC(Br)c2ccc(Cl)cc2)c1	-0.576
OB(O)c1cccc(C=Cc2ccc(Cl)cc2)c1 + Br -> OB(O)c1cccc(C(Br)Cc2ccc(Cl)cc2)c1	-0.550
C=CC1CC(c2ccccc2)C(=O)O1 + ClCl -> C=CC1(Cl)CC(c2ccccc2)C(=O)O1 + Cl	-1.380
C=CC1CC(c2ccccc2)C(=O)O1 + ClCl -> C=CC1CC(c2ccccc2Cl)C(=O)O1 + Cl	-1.296
C=CC1CC(c2ccccc2)C(=O)O1 + ClCl -> C=CC1CC(c2ccc(Cl)cc2)C(=O)O1 + Cl	-1.268
C=CC1CC(c2ccccc2)C(=O)O1 + Cl -> O=C1OC(CCCl)CC1c1ccccc1	-0.703
CSC1CCCC([N+](=O)[O-])C1 + ClCl -> CSC1CC([N+](=O)[O-])CCC1Cl + Cl	-1.320
CSC1CCCC([N+](=O)[O-])C1 + OO -> CS(=O)C1CCCC([N+](=O)[O-])C1 + O	-2.288
CSC1CCCC([N+](=O)[O-])C1 + ClCl -> CSC1CCCC([N+](=O)[O-])C1Cl + Cl	-1.274
CSC1CCCC([N+](=O)[O-])C1 + 3 [H][H] -> CSC1CCCC(N)C1 + 2 O	-4.465
N#Cc1cccc2ccc(C3CC3)cc12 + O -> NC(=O)c1cccc2ccc(C3CC3)cc12	-0.641
N#Cc1cccc2ccc(C3CC3)cc12 + ClCl -> N#Cc1cccc2ccc(C3CC3Cl)cc12 + Cl	-1.205
N#Cc1cccc2ccc(C3CC3)cc12 + O[N+](=O)[O-] -> N#Cc1ccc([N+](=O)[O-])c2ccc(C3CC3)cc12 + O	-1.090
N#Cc1cccc2ccc(C3CC3)cc12 + ClCl -> N#Cc1cccc2ccc(C3(Cl)CC3)cc12 + Cl	-1.207
O=C1NC(S)C1CCO + C -> CC1C(=O)NC1S + CCO	0.230
O=C1NC(S)C1CCO + ClCl -> O=C1NC(S)C1C(Cl)CO + Cl	-1.226
O=C1NC(S)C1CCO -> O=CCC1C(=O)NC1S + [H][H]	0.824
O=C1NC(S)C1CCO + ClCl -> O=C1NC(S)C1(Cl)CCO + Cl	-1.221
CC(=O)OCN=CCCl + ClCl -> CC(=O)OC(Cl)N=CCCl + Cl	-1.215
CC(=O)OCN=CCCl + C -> CC=NCOC(C)=O + CCl	0.102
CC(=O)OCN=CCCl + C -> CC + O=COCN=CCCl	0.481
CC(=O)OCN=CCCl + [H][H] -> CC(=O)OCNCCCl	-1.099
CC#CC(O)=CC(C)=O + O -> CC#CC(O)(O)CC(C)=O	-0.090
CC#CC(O)=CC(C)=O + NO -> CC#CC(O)=CC(C)=NO + O	-0.336
CC#CC(O)=CC(C)=O + Cl -> CC#CC(O)C(Cl)C(C)=O	0.202
CC#CC(O)=CC(C)=O + O -> CC#CC(O)C(O)C(C)=O	0.207
CN(C)CC=CCN + ClCl -> CN(C)CC=CC(N)Cl + Cl	-1.527
CN(C)CC=CCN + O -> CN(C)CC(O)CCN	-0.558
CN(C)CC=CCN + Cl -> CN(C)CC(Cl)CCN	-0.701
CN(C)CC=CCN + Br -> CN(C)CCC(Br)CN	-0.818
CN(c1cccc(P(C)C)c1)c1ccnc2ccc3c(c12)OCC3 + ClCl -> CN(c1cccc(P(C)C)c1)c1ccnc2cc(Cl)c3c(c12)OCC3 + Cl	-1.288
CN(c1cccc(P(C)C)c1)c1ccnc2ccc3c(c12)OCC3 + ClCl -> CN(c1cccc(P(C)C)c1)c1c(Cl)cnc2ccc3c(c12)OCC3 + Cl	-1.228
CN(c1cccc(P(C)C)c1)c1ccnc2ccc3c(c12)OCC3 + ClCl -> CN(c1cccc(P(C)C)c1)c1ccnc2ccc3c(c12)OCC3Cl + Cl	-1.229
CN(c1cccc(P(C)C)c1)c1ccnc2ccc3c(c12)OCC3 + O[N+](=O)[O-] -> CN(c1cccc(P(C)C)c1)c1c([N+](=O)[O-])cnc2ccc3c(c12)OCC3 + O	-1.096